# Computed geometry (isolated molecules, Å, at the energy minimum)

## O=C(Cc1nn[nH]n1)c1cnnnc1, C6H5N7O

Rotational constants (GHz): 1.205, 0.509, 0.413

19
C6H5N7O
N 0.5396 -2.3326 -0.2558
C 1.5810 -0.3070 0.7452
C 0.3644 0.2358 1.4726
H 2.1683 0.5201 0.3447
N 1.5365 -0.9413 -1.6797
O 0.2008 0.0467 2.6553
N 1.0544 -1.9331 -2.3838
C -0.6399 1.0298 0.6971
H 0.0152 -3.5828 -1.7935
N -2.7817 2.0679 0.6315
N -2.5340 2.4982 -0.6004
C 1.2192 -1.2007 -0.3893
C -0.4567 1.5117 -0.5861
C -1.8595 1.3545 1.2736
N 0.4744 -2.7323 -1.5137
H 2.1801 -0.8380 1.4805
H 0.4412 1.3353 -1.1632
N -1.3952 2.2357 -1.2099
H -2.1079 1.0322 2.2749

## O=C(Cc1nnc(C(F)F)o1)c1ccccc1, C11H8F2N2O2

Rotational constants (GHz): 1.328, 0.185, 0.177

25
C11H8F2N2O2
C -1.2130 0.0272 -1.3083
C -1.0302 1.1716 -2.0855
C 2.2340 -0.3699 3.1627
N 1.5236 0.4303 3.8746
H -1.5320 2.1804 -3.9099
N 0.6865 1.0921 2.9692
H -0.3927 1.9745 -1.7439
H -0.1992 1.8813 0.6272
H 1.1500 1.1455 -0.2368
C 3.2918 -1.2868 3.6671
C -2.5011 0.2709 -3.7645
O -0.7304 -1.1400 0.6897
C -0.5509 -0.1522 0.0127
H -3.0026 0.3663 -4.7171
C -2.0456 -0.9955 -1.7688
F 4.4874 -0.9564 3.1246
C 0.9782 0.6177 1.8066
O 1.9613 -0.3157 1.8437
F 3.0223 -2.5588 3.3027
C 0.3712 0.9615 0.5041
C -1.6743 1.2921 -3.3118
H 3.3575 -1.2238 4.7501
H -3.3301 -1.6661 -3.3448
C -2.6861 -0.8735 -2.9920
H -2.1756 -1.8726 -1.1516

## O=C(Cc1nnc(CCCC2CCCC2)s1)c1nnc(F)s1, C14H17FN4OS2

Rotational constants (GHz): 0.651, 0.084, 0.080

39
C14H17FN4OS2
H -4.1121 -0.3105 -3.9927
H 0.5464 3.0409 3.0243
C -0.8923 -0.9841 -3.9821
S -0.3569 0.5474 1.7349
C -1.1272 -2.0237 -0.2146
H 0.2923 -2.2597 -1.8045
N 2.0103 1.7210 4.8768
C -0.1128 -2.1560 0.9219
H 0.6873 -2.8427 0.6460
C -2.5871 -0.3702 -2.4173
F 4.4389 0.9746 7.1784
H -1.6076 -2.9930 -0.3645
H -1.9169 -1.3295 0.0847
H -3.3898 -0.7263 -1.7730
C 2.9371 2.3161 4.1845
H -0.2672 -0.1029 -3.8089
C 1.1576 1.3539 1.8786
N 2.4828 1.1789 6.0391
C 0.5409 -0.8603 1.2699
C -3.0935 0.0329 -3.8207
C 3.7494 1.3986 6.1490
N 1.8262 -0.6691 1.2476
H -0.2677 -1.7492 -4.4429
O 3.5271 3.7036 2.3970
H -0.6015 -2.5568 1.8117
H -1.8722 0.0442 -5.6567
H -0.0108 -0.5894 -1.3710
N 2.1814 0.6059 1.6018
C -0.4980 -1.5588 -1.5206
H -3.1039 1.1165 -3.9275
S 4.5125 2.2813 4.8865
H -2.5495 -1.5206 -5.2405
H 1.2205 3.4487 1.4298
H -1.9858 -2.3992 -2.8129
C -2.1122 -0.6127 -4.8226
H -2.1312 0.4896 -1.9185
C 2.6780 3.0033 2.8947
C -1.5011 -1.4283 -2.6543
C 1.3088 2.7856 2.2884

## O=C(Cc1nnc[nH]1)[C@@H]1C[C@@H](O)NCC[C@H]1C(F)(F)F, C11H15F3N4O2

Rotational constants (GHz): 0.472, 0.219, 0.167

35
C11H15F3N4O2
H -1.6722 -3.3210 0.5568
C -0.4365 -3.1573 -1.0568
H -0.9881 2.2881 1.1133
H -0.1949 2.9820 -0.2779
H -2.2050 -1.0629 0.6687
H -0.0246 -3.0523 2.6137
C 2.7608 3.6539 2.4852
C -1.0414 -2.0136 -1.8754
N -0.6893 -3.1511 0.3750
N 1.7784 4.2788 3.0749
H -1.1651 -0.0962 1.6887
H -1.5925 0.7607 -0.6717
F 0.0573 1.4123 -2.7021
N 0.6104 3.8662 2.4598
C 0.9434 3.0137 1.5256
C -0.2975 -1.9466 1.0741
H -0.9544 -2.2833 -2.9292
O 1.5468 0.6566 0.0047
F 0.0634 -0.3321 -3.9657
N 2.2925 2.8500 1.4929
H -2.1083 -1.9158 -1.6636
O -0.4041 -2.1825 2.4590
H 0.7500 -0.8649 -1.5931
H -0.8144 -4.1033 -1.4424
H 3.8019 3.7475 2.7357
C -0.4995 0.2014 -2.8784
C -0.0259 2.3581 0.6077
H 0.7405 -1.7339 0.7922
F -1.7926 0.4117 -3.1651
H 0.6457 -3.1644 -1.2097
H 2.7737 2.1739 0.9242
C 0.3875 1.0129 0.0594
C -0.7463 0.1187 -0.4173
C -0.3241 -0.6784 -1.6603
C -1.1753 -0.7269 0.7974

## O=C(Cc1nnc[nH]1)[C@@H]1C[C@H](O)NCC[C@H]1C(F)(F)F, C11H15F3N4O2

Rotational constants (GHz): 0.507, 0.222, 0.174

35
C11H15F3N4O2
H 2.0504 0.1205 1.7396
C 0.9868 2.9650 0.7448
N -2.1191 -4.0599 -0.2131
O -1.2075 -0.1836 -1.2935
F 3.3088 0.0843 -1.5537
H -1.6371 -1.4651 1.2285
N -3.0604 -4.5306 -1.1115
H 1.4668 -1.0371 -0.2540
C 0.2174 1.1068 2.1802
C -1.1015 -1.8818 0.3711
H 0.6973 -0.9537 1.9873
C 2.1189 0.5179 -2.0044
H -0.2939 -2.4940 0.7677
H 2.2748 2.8628 -0.9422
C 0.9956 -0.0198 1.5123
F 1.5623 -0.5038 -2.6667
H 0.1563 0.8901 3.2491
C -3.4608 -3.5062 -1.8144
H -2.8427 -1.4427 -1.8000
F 2.3685 1.4772 -2.9028
C -1.9989 -2.7725 -0.4148
H 0.0144 3.0795 0.2514
C -0.5686 -0.6862 -0.3950
H 2.7924 1.8517 0.3929
H 1.4001 3.9622 0.8874
H 0.3379 1.3859 -1.3725
C 1.9189 2.1803 -0.1704
N 0.8744 2.3755 2.0734
C 1.2365 1.0113 -0.8795
H 0.4670 3.0372 2.7190
C 0.8214 -0.1868 -0.0054
H -1.6626 1.6683 2.0924
O -1.0982 1.0554 1.6161
N -2.8320 -2.3703 -1.4099
H -4.1837 -3.5378 -2.6095

## O=C(Cc1nncc2ccccc12)[C@@H]1CCNCS1, C14H15N3OS

Rotational constants (GHz): 0.599, 0.248, 0.236

34
C14H15N3OS
C -2.1898 0.7257 -2.3137
H -0.1565 -3.2427 3.2806
H -1.4661 2.3121 1.1753
C 0.4562 -2.4105 2.9646
C -1.2042 0.6864 -1.1548
H -0.6137 1.6068 -1.1090
H 2.3048 -3.4150 3.4429
H 3.7365 -1.5394 2.7013
C 0.1615 1.0316 1.5212
C 2.8105 0.8081 1.6505
C 1.8599 -2.5106 3.0538
N -0.4828 -0.0436 -4.0028
H -1.8707 0.9597 2.2557
S -0.0195 -0.6896 -1.3544
N 2.2858 1.8979 1.1584
N 0.9253 2.0121 1.1019
H 1.2780 -0.9203 -3.3200
C -1.3168 1.2480 1.3646
C -1.8954 0.4868 0.1824
H -0.9843 1.9254 -3.6324
C -0.1396 -1.2708 2.4774
C 0.5523 -0.1690 -3.0175
H -1.2164 -1.2102 2.4005
H -0.9259 -0.9425 -4.1468
H -2.2222 0.9906 -4.4523
C 2.0642 -0.2990 2.1338
H -2.7548 -0.2067 -2.3256
H 1.0613 0.7892 -2.9096
C 2.6586 -1.4704 2.6439
C -1.4864 0.9543 -3.6501
H 3.8936 0.7792 1.6701
C 0.6675 -0.1917 2.0583
H -2.9012 1.5392 -2.1456
O -2.8695 -0.2210 0.2974